Relaxed molecules, computed positions (nm). Atoms in no particular order

{"atoms": ["C", "H", "H", "C", "H", "C", "C", "H", "O", "C", "H", "H", "N", "O", "H", "C"],
 "positions": [[-0.0928, 0.002, 0.091], [0.1029, 0.2387, -0.0407], [-0.0766, -0.0033, -0.2395], [-0.047, -0.0692, 0.2014], [-0.1669, 0.1113, -0.1376], [0.0823, -0.0983, -0.0349], [0.1204, -0.165, 0.0807], [-0.0966, -0.0592, 0.2971], [0.0245, 0.2627, -0.0916], [-0.0704, 0.0629, -0.153], [0.2049, -0.2325, 0.0794], [0.1374, -0.113, -0.1269], [0.0576, -0.1519, 0.198], [0.0255, 0.1596, -0.1933], [-0.1779, 0.0682, 0.1002], [-0.0274, -0.0127, -0.0305]]}

SMILES: OOCc1ccncc1

{"atoms": ["H", "C", "C", "C", "O", "C", "C", "O", "H", "F", "H", "O", "H", "C", "F", "C", "C", "H", "H", "F", "H"],
 "positions": [[-0.2194, 0.1676, -0.0649], [-0.1947, 0.1085, -0.1536], [-0.0592, 0.0449, -0.126], [0.0811, -0.111, 0.0099], [0.0527, 0.0781, 0.157], [-0.3013, 0.0121, -0.179], [0.3086, 0.0573, 0.2392], [0.2542, -0.0258, 0.145], [0.0851, -0.208, 0.0594], [0.4343, 0.0197, 0.2547], [-0.0912, -0.1634, -0.1087], [0.0422, 0.0967, -0.1662], [-0.1831, 0.1774, -0.237], [0.1215, -0.0073, 0.1104], [0.2469, 0.0469, 0.3558], [-0.3875, -0.0693, -0.2003], [-0.0573, -0.0821, -0.0442], [-0.4646, -0.1398, -0.2195], [0.1557, -0.1119, -0.0694], [0.3067, 0.1838, 0.2012], [-0.1306, -0.074, 0.036]]}

SMILES: C#CCC(=O)CCC(=O)OC(F)(F)F

{"atoms": ["C", "H", "C", "H", "C", "H", "H", "C", "H", "H", "C", "H", "H", "C", "H", "H", "H", "C", "O", "H", "C", "H", "H", "C", "N", "O", "H"],
 "positions": [[0.1389, -0.028, -0.1858], [-0.3362, 0.1526, 0.1713], [0.0594, -0.0418, -0.0558], [-0.11, -0.1462, -0.15], [-0.0535, -0.2527, 0.021], [0.0121, -0.2611, 0.1066], [0.293, -0.172, -0.1387], [-0.0417, -0.1521, -0.0654], [0.0638, 0.1724, -0.0264], [0.2043, 0.0591, -0.1775], [0.2217, -0.1514, -0.2185], [-0.0748, 0.3116, 0.1419], [0.1586, -0.2393, -0.23], [-0.1405, 0.2255, 0.1438], [-0.3145, 0.3355, 0.1873], [-0.0861, 0.1128, -0.0971], [-0.148, 0.0121, 0.1243], [-0.0771, 0.0936, 0.1135], [0.1234, 0.1424, 0.2235], [0.2778, -0.1375, -0.3108], [-0.009, 0.0913, -0.0226], [0.0693, -0.0069, -0.2675], [0.1297, -0.066, 0.0247], [-0.2705, 0.2386, 0.1689], [0.028, 0.0663, 0.2188], [0.0113, -0.03, 0.2918], [-0.1294, -0.3288, 0.0087]]}

SMILES: C=C[C@@H](CC)C[C@H](C=C)[N+](=O)[O-]

{"atoms": ["C", "H", "H", "H", "C", "H", "C", "C", "H", "H", "S", "H", "C", "H", "H", "H", "O"],
 "positions": [[0.0551, -0.1724, -0.0162], [-0.1221, 0.2084, -0.1887], [0.1782, -0.2882, 0.1203], [0.0405, -0.2094, 0.197], [-0.0935, 0.1806, -0.0867], [0.181, -0.1141, 0.1501], [0.1175, -0.1977, 0.1209], [-0.0092, 0.0574, -0.0895], [-0.0044, -0.2595, -0.0449], [0.0762, 0.0618, -0.1562], [0.0037, 0.3254, -0.0317], [-0.2476, 0.2445, 0.0089], [-0.0324, -0.0511, -0.0158], [-0.1183, -0.0518, 0.0502], [0.0488, 0.2679, 0.0804], [0.1333, -0.161, -0.0914], [-0.207, 0.1591, -0.0067]]}

SMILES: CC/C=C/[C@@H](O)S

{"atoms": ["C", "H", "H", "H", "H", "H", "O", "H", "H", "C", "O", "C", "H", "H", "H", "H", "C", "C", "C", "O", "C", "H", "H", "H", "H", "C", "O", "C", "C", "H"],
 "positions": [[-0.2116, -0.4654, 0.2767], [-0.217, -0.5708, 0.3013], [0.1957, 0.2153, -0.1932], [-0.1845, -0.4067, 0.364], [0.0483, 0.1706, -0.2813], [0.0514, 0.5289, -0.2881], [0.0734, 0.0135, -0.0863], [0.1973, 0.2077, 0.0653], [-0.3068, -0.4298, 0.2383], [0.0862, 0.2209, -0.1917], [-0.1472, -0.2328, 0.1766], [-0.0874, -0.329, 0.1341], [0.0575, 0.2907, 0.2483], [-0.1015, -0.0696, -0.0128], [-0.0756, 0.156, -0.0675], [0.063, -0.42, 0.0045], [0.0891, 0.2057, 0.058], [0.0886, 0.4273, -0.2983], [0.0183, -0.3255, 0.0319], [-0.1103, -0.4546, 0.1762], [0.0137, 0.2505, 0.1581], [0.0511, 0.3844, -0.3917], [0.1373, -0.2158, -0.0997], [0.0249, -0.0466, 0.1067], [0.198, 0.4292, -0.3021], [0.0068, -0.0744, 0.0025], [0.0429, 0.3545, -0.1869], [0.0587, -0.2116, -0.0253], [0.0338, 0.1489, -0.069], [-0.0943, 0.2487, 0.1516]]}

SMILES: C=C[C@@H](COC)OC/C=C\C(=O)OC

{"atoms": ["C", "H", "H", "C", "H", "H", "H", "C", "H", "C", "H", "H", "H", "H", "H", "C", "H", "H", "H", "C", "H", "H", "C", "C", "C", "H", "C", "H", "O", "H", "N"],
 "positions": [[-0.1527, -0.0848, -0.0309], [-0.1385, -0.3341, 0.2099], [0.1865, 0.1159, 0.2209], [-0.129, -0.2191, 0.0332], [-0.2245, -0.0941, -0.1123], [-0.1482, -0.3433, -0.14], [0.0853, -0.0039, -0.2564], [0.1114, 0.242, -0.0918], [0.0299, 0.232, -0.1635], [0.2033, 0.1732, 0.1296], [0.0728, -0.0515, 0.0865], [0.2966, 0.1389, 0.0846], [-0.1916, -0.0149, 0.0429], [0.216, 0.2779, 0.1574], [-0.0645, 0.1434, 0.1887], [-0.0142, -0.0388, -0.2249], [-0.127, 0.1975, 0.0319], [0.1194, 0.3473, -0.0647], [0.1729, -0.019, -0.054], [0.0864, 0.1574, 0.0327], [0.2043, 0.2127, -0.141], [-0.0674, -0.4214, -0.0027], [-0.0792, -0.3279, -0.0569], [-0.1527, -0.2376, 0.1632], [-0.0423, 0.2036, 0.1002], [-0.1884, -0.1567, 0.2256], [0.0794, 0.0085, -0.0045], [-0.0327, 0.3075, 0.1319], [-0.097, -0.0792, -0.3042], [0.0169, -0.3011, -0.1009], [-0.0311, -0.0304, -0.0905]]}

SMILES: C=C(C)CN(C=O)CC(C)(C)C